Bonds broken and formed, computed (gas phase, 298.15 K, bond dissociation enthalpies in kcal/mol, ±0.6 kcal/mol)

NCN1CCOC(C(N)=O)C1 + BrBr → NC(=O)C1CN(Br)CCO1 + NCBr: ΔH 7.3 kcal/mol
  broken: N-C in NCN1CCOC(C(N)=O)C1 77.6, Br-Br in BrBr 46.0
  formed: N-Br in NC(=O)C1CN(Br)CCO1 48.2, C-Br in NCBr 68.1